# Computed bond lengths and angles (gas phase, atoms numbered as in the SMILES, hydrogens last)

## Cc1nnnc([Si](C)(C)CO)c1C

bond	length (Å)
C1-C2	1.495
C2:N3	1.338
N3:N4	1.319
N4:N5	1.317
N5:C6	1.354
C6-Si7	1.906
Si7-C8	1.863
Si7-C9	1.869
Si7-C10	1.879
C10-O11	1.427
C6:C12	1.392
C12-C13	1.498
C12:C2	1.395
C1-H14	1.090
C1-H15	1.085
C1-H16	1.090
C8-H17	1.090
C8-H18	1.090
C8-H19	1.091
C9-H20	1.092
C9-H21	1.089
C9-H22	1.091
C10-H23	1.096
C10-H24	1.093
O11-H25	0.967
C13-H26	1.091
C13-H27	1.086
C13-H28	1.090

angle	value (degrees)
C1-C2-N3	115.9
C1-C2-C12	122.5
N3-C2-C12	121.6
C2-N3-N4	120.3
N3-N4-N5	121.0
N4-N5-C6	121.5
N5-C6-Si7	113.0
N5-C6-C12	119.8
Si7-C6-C12	127.2
C6-Si7-C8	108.9
C6-Si7-C9	110.1
C6-Si7-C10	105.8
C8-Si7-C9	112.3
C8-Si7-C10	110.1

## FC(F)(F)C1(CCc2cc(/N=C\c3cccnc3)ccn2)CCC1

bond	length (Å)
F1-C2	1.343
C2-F3	1.346
C2-F4	1.341
C2-C5	1.507
C5-C6	1.530
C6-C7	1.532
C7-C8	1.504
C8:C9	1.391
C9:C10	1.393
C10-N11	1.404
N11=C12	1.275
C12-C13	1.478
C13:C14	1.394
C14:C15	1.386
C15:C16	1.389
C16:N17	1.336
N17:C18	1.332
C10:C19	1.392
C19:C20	1.388
C20:N21	1.335
C5-C22	1.555
C22-C23	1.543
C23-C24	1.544
C24-C5	1.553
N21:C8	1.340
C18:C13	1.397
C6-H25	1.092
C6-H26	1.091
C7-H27	1.092
C7-H28	1.089
C9-H29	1.081
C12-H30	1.089
C14-H31	1.083
C15-H32	1.080
C16-H33	1.082
C18-H34	1.083
C19-H35	1.080
C20-H36	1.083
C22-H37	1.088
C22-H38	1.086
C23-H39	1.088
C23-H40	1.086
C24-H41	1.088
C24-H42	1.087

angle	value (degrees)
F1-C2-F3	106.8
F1-C2-F4	106.6
F1-C2-C5	112.1
F3-C2-F4	106.0
F3-C2-C5	112.4
F4-C2-C5	112.6
C2-C5-C6	112.5
C2-C5-C22	114.6
C2-C5-C24	114.5
C6-C5-C22	115.1
C6-C5-C24	109.8
C22-C5-C24	88.1
C5-C6-C7	118.6
C6-C7-C8	113.9

## C#Cc1cccc2ccc(C(C)(C)C)cc12

bond	length (Å)
C1#C2	1.208
C2-C3	1.430
C3:C4	1.380
C4:C5	1.407
C5:C6	1.372
C6:C7	1.414
C7:C8	1.417
C8:C9	1.368
C9:C10	1.422
C10-C11	1.523
C11-C12	1.526
C11-C13	1.533
C11-C14	1.533
C10:C15	1.374
C15:C16	1.417
C16:C3	1.428
C16:C7	1.415
C1-H17	1.062
C4-H18	1.080
C5-H19	1.081
C6-H20	1.082
C8-H21	1.082
C9-H22	1.081
C12-H23	1.090
C12-H24	1.090
C12-H25	1.090
C13-H26	1.089
C13-H27	1.090
C13-H28	1.091
C14-H29	1.090
C14-H30	1.091
C14-H31	1.089
C15-H32	1.079

angle	value (degrees)
C1-C2-C3	179.6
C2-C3-C4	119.9
C2-C3-C16	120.1
C4-C3-C16	120.0
C3-C4-C5	120.8
C4-C5-C6	120.2
C5-C6-C7	120.5
C6-C7-C8	121.9
C6-C7-C16	119.8
C8-C7-C16	118.3
C7-C8-C9	120.9
C8-C9-C10	121.5
C9-C10-C11	119.1
C9-C10-C15	118.1

## C=C[C@@H](O)S/C=C/C(C)C

bond	length (Å)
C1=C2	1.331
C2-C3	1.500
C3-O4	1.403
C3-S5	1.826
S5-C6	1.756
C6=C7	1.334
C7-C8	1.499
C8-C9	1.527
C8-C10	1.528
C1-H11	1.080
C1-H12	1.079
C2-H13	1.083
C3-H14	1.090
O4-H15	0.963
C6-H16	1.084
C7-H17	1.087
C8-H18	1.093
C9-H19	1.089
C9-H20	1.090
C9-H21	1.091
C10-H22	1.091
C10-H23	1.090
C10-H24	1.089

angle	value (degrees)
C1-C2-C3	123.7
C2-C3-O4	114.1
C2-C3-S5	107.1
O4-C3-S5	112.1
C3-S5-C6	98.9
S5-C6-C7	122.7
C6-C7-C8	124.2
C7-C8-C9	110.4
C7-C8-C10	110.3
C9-C8-C10	110.5

## CP(C)[C@@H](Br)CC[S@@](C)=O

bond	length (Å)
C1-P2	1.829
P2-C3	1.831
P2-C4	1.846
C4-Br5	1.978
C4-C6	1.523
C6-C7	1.521
C7-S8	1.807
S8-C9	1.794
S8=O10	1.484
C1-H11	1.089
C1-H12	1.090
C1-H13	1.089
C3-H14	1.090
C3-H15	1.089
C3-H16	1.090
C4-H17	1.090
C6-H18	1.091
C6-H19	1.093
C7-H20	1.091
C7-H21	1.090
C9-H22	1.087
C9-H23	1.088
C9-H24	1.089

angle	value (degrees)
C1-P2-C3	100.3
C1-P2-C4	101.0
C3-P2-C4	102.0
P2-C4-Br5	115.1
P2-C4-C6	111.6
Br5-C4-C6	109.5
C4-C6-C7	114.9
C6-C7-S8	110.0
C7-S8-C9	95.8
C7-S8-O10	106.2
C9-S8-O10	107.2

## C[C@@H](O)CCC=O

bond	length (Å)
C1-C2	1.516
C2-O3	1.430
C2-C4	1.517
C4-C5	1.519
C5-C6	1.501
C6=O7	1.208
C1-H8	1.090
C1-H9	1.090
C1-H10	1.090
C2-H11	1.093
O3-H12	0.959
C4-H13	1.091
C4-H14	1.090
C5-H15	1.092
C5-H16	1.095
C6-H17	1.105

angle	value (degrees)
C1-C2-O3	110.8
C1-C2-C4	111.7
O3-C2-C4	106.3
C2-C4-C5	113.0
C4-C5-C6	114.4
C5-C6-O7	124.8